## Conformers (computed, isolated molecules, atoms numbered as in the SMILES, hydrogens last, from a machine-learned potential, ±0.004 eV)

### CN(C)C1=CCC[C@H]1[S@](C)=O

conformer: shape, energy above the lowest (eV)
1: C1-N2-C4-C5 144°; C7-C8-S9-C10 65°, 0.000
2: C1-N2-C4-C5 134°; C7-C8-S9-C10 -179°, 0.070
3: C1-N2-C4-C5 -9°; C7-C8-S9-C10 -84°, 0.126

### CN(C)C1=CCC[C@H]1[S@@](C)=O

1: C1-N2-C4-C5 9°; C7-C8-S9-C10 79°, 0.000
2: C1-N2-C4-C5 134°; C7-C8-S9-C10 -173°, 0.013
3: C1-N2-C4-C5 143°; C7-C8-S9-C10 -74°, 0.061

### CN(C)C1=CCC[C@H]1c1ccncc1

1: C1-N2-C4-C5 3°; C7-C8-C9-C10 79°, 0.000
2: C1-N2-C4-C5 11°; C7-C8-C9-C10 -92°, 0.006
3: C1-N2-C4-C5 -145°; C7-C8-C9-C10 -99°, 0.007

### CN(C)[C@H]1CCC=C1C1CC1

1: C1-N2-C4-C5 -59°; C7-C8-C9-C10 -78°, 0.000
2: C1-N2-C4-C5 -60°; C7-C8-C9-C10 -26°, 0.014
3: C1-N2-C4-C5 -65°; C7-C8-C9-C10 65°, 0.040
4: C1-N2-C4-C5 163°; C7-C8-C9-C10 -34°, 0.068

### CN(C)[C@H]1CCC=C1CC(=O)O

1: C1-N2-C4-C5 70°; C7-C8-C9-C10 -127°; C8-C9-C10-O11 116°; C9-C10-O12-H27 5°; hydrogen bond O12-H···N2 1.79 Å, 0.000
2: C1-N2-C4-C5 75°; C7-C8-C9-C10 -118°; C8-C9-C10-O11 2°; C9-C10-O12-H27 -180°, 0.095
3: C1-N2-C4-C5 -54°; C7-C8-C9-C10 -118°; C8-C9-C10-O11 13°; C9-C10-O12-H27 -179°, 0.106
4: C1-N2-C4-C5 -49°; C7-C8-C9-C10 101°; C8-C9-C10-O11 -50°; C9-C10-O12-H27 178°, 0.108
5: C1-N2-C4-C5 73°; C7-C8-C9-C10 5°; C8-C9-C10-O11 40°; C9-C10-O12-H27 -177°, 0.144

### CN(C)[C@H]1CCC=C1CCO

1: C1-N2-C4-C5 -59°; C7-C8-C9-C10 -128°; C8-C9-C10-O11 -78°; C9-C10-O11-H28 30°; hydrogen bond O11-H···N2 1.88 Å, 0.000
2: C1-N2-C4-C5 73°; C7-C8-C9-C10 -14°; C8-C9-C10-O11 -66°; C9-C10-O11-H28 50°, 0.137
3: C1-N2-C4-C5 73°; C7-C8-C9-C10 -135°; C8-C9-C10-O11 54°; C9-C10-O11-H28 53°, 0.153
4: C1-N2-C4-C5 69°; C7-C8-C9-C10 -119°; C8-C9-C10-O11 179°; C9-C10-O11-H28 173°, 0.178
5: C1-N2-C4-C5 73°; C7-C8-C9-C10 7°; C8-C9-C10-O11 -68°; C9-C10-O11-H28 -174°, 0.191